Bond strengths, calculated (gas phase, 298.15 K, some bonds left out, ±0.5 kcal/mol)

Fc1ccc(CBS)cc1:

bond	radicals formed	bond dissociation enthalpy (kcal/mol)
C-F	[F] (fluorine atom) + SBCc1cc[c]cc1	124.6
C-C	Fc1cc[c]cc1 + [CH2]BS	95.6
C-B	[CH2]c1ccc(F)cc1 + [BH]S	88.8
B-S	[BH]Cc1ccc(F)cc1 + [SH] (sulfanyl radical)	111.7
C-H	Fc1[c]cc(CBS)cc1 + [H] (hydrogen atom)	115.0
C-H	Fc1c[c]c(CBS)cc1 + [H] (hydrogen atom)	112.9
C-H	Fc1ccc([CH]BS)cc1 + [H] (hydrogen atom)	81.3
B-H	Fc1ccc(C[B]S)cc1 + [H] (hydrogen atom)	104.0
S-H	Fc1ccc(CB[S])cc1 + [H] (hydrogen atom)	84.7

COCNC(CN)C(=O)O:

bond	radicals formed	bond dissociation enthalpy (kcal/mol)
C-O	[CH3] (methyl radical) + NCC(NC[O])C(=O)O	85.5
C-O	C[O] (methoxy radical) + [CH2]NC(CN)C(=O)O	85.1
C-N	[CH2]OC + [NH]C(CN)C(=O)O	84.6
C-N	COC[NH] + NC[CH]C(=O)O	79.9
C-C	COCN[CH]C(=O)O + [CH2]N	64.3
C-N	[CH2]C(NCOC)C(=O)O + [NH2] (amino radical)	87.2
C-C	COCN[CH]CN + O=[C]O	84.7
C-O	COCNC([C]=O)CN + [OH] (hydroxyl radical)	108.8
C-H	[CH2]OCNC(CN)C(=O)O + [H] (hydrogen atom)	96.5
C-H	CO[CH]NC(CN)C(=O)O + [H] (hydrogen atom)	91.5
N-H	COC[N]C(CN)C(=O)O + [H] (hydrogen atom)	99.4
C-H	COCN[C](CN)C(=O)O + [H] (hydrogen atom)	80.8
C-H	COCNC([CH]N)C(=O)O + [H] (hydrogen atom)	94.3
N-H	COCNC(C[NH])C(=O)O + [H] (hydrogen atom)	101.8

C=CC=CCOC(C=C)C(F)F:

bond	radicals formed	bond dissociation enthalpy (kcal/mol)
C-C	[CH]=C (vinyl radical) + [CH]=CCOC(C=C)C(F)F	115.9
C-C	[CH]=CC=C + [CH2]OC(C=C)C(F)F	99.1
C-O	[CH2]C=CC=C + C=CC([O])C(F)F	67.7
C-O	C=CC=CC[O] + C=C[CH]C(F)F	72.5
C-C	C=CC=CCO[CH]C(F)F + [CH]=C (vinyl radical)	96.6
C-C	C=C[CH]OCC=CC=C + F[CH]F	75.4
C-F	C=CC=CCOC([CH]F)C=C + [F] (fluorine atom)	121.0
C-H	[CH]=CC=CCOC(C=C)C(F)F + [H] (hydrogen atom)	112.6
C-H	C=[C]C=CCOC(C=C)C(F)F + [H] (hydrogen atom)	101.9
C-H	C=C[C]=CCOC(C=C)C(F)F + [H] (hydrogen atom)	101.9
C-H	C=CC=[C]COC(C=C)C(F)F + [H] (hydrogen atom)	110.4
C-H	C=CC=C[CH]OC(C=C)C(F)F + [H] (hydrogen atom)	76.7
C-H	C=CC=CCO[C](C=C)C(F)F + [H] (hydrogen atom)	85.0
C-H	C=[C]C(OCC=CC=C)C(F)F + [H] (hydrogen atom)	110.1
C-H	[CH]=CC(OCC=CC=C)C(F)F + [H] (hydrogen atom)	112.3
C-H	C=CC=CCOC(C=C)[C](F)F + [H] (hydrogen atom)	102.5

Oc1cc(Cc2ccccc2)c(Cl)o1:

bond	radicals formed	bond dissociation enthalpy (kcal/mol)
C-O	[OH] (hydroxyl radical) + Clc1o[c]cc1Cc1ccccc1	118.0
C-C	Oc1c[c]c(Cl)o1 + [CH2]c1ccccc1 (benzyl radical)	100.0
C-C	[CH2]c1cc(O)oc1Cl + [c]1ccccc1 (phenyl radical)	90.2
O-H	[O]c1cc(Cc2ccccc2)c(Cl)o1 + [H] (hydrogen atom)	65.4
C-H	Oc1[c]c(Cc2ccccc2)c(Cl)o1 + [H] (hydrogen atom)	121.9
C-H	Oc1cc([CH]c2ccccc2)c(Cl)o1 + [H] (hydrogen atom)	81.6
C-H	Oc1cc(Cc2[c]cccc2)c(Cl)o1 + [H] (hydrogen atom)	113.1
C-H	Oc1cc(Cc2c[c]ccc2)c(Cl)o1 + [H] (hydrogen atom)	112.5
C-H	Oc1cc(Cc2cc[c]cc2)c(Cl)o1 + [H] (hydrogen atom)	112.9

CC(=O)OC(C)F:

bond	radicals formed	bond dissociation enthalpy (kcal/mol)
C-C	[CH3] (methyl radical) + CC(F)O[C]=O	94.2
C-O	C[C]=O (acetyl radical) + CC([O])F	96.2
C-O	CC([O])=O + C[CH]F	94.7
C-C	CC(=O)O[CH]F + [CH3] (methyl radical)	96.2
C-F	C[CH]OC(C)=O + [F] (fluorine atom)	117.3
C-H	[CH2]C(=O)OC(C)F + [H] (hydrogen atom)	98.6
C-H	C[C](F)OC(C)=O + [H] (hydrogen atom)	101.9
C-H	[CH2]C(F)OC(C)=O + [H] (hydrogen atom)	104.6

C#CC(CC)C(=O)NCF:

bond	radicals formed	bond dissociation enthalpy (kcal/mol)
C-C	[C]#C + CC[CH]C(=O)NCF	120.3
C-C	C#C[CH]C(=O)NCF + [CH2]C (ethyl radical)	75.4
C-C	C#CC([CH2])C(=O)NCF + [CH3] (methyl radical)	91.8
C-C	C#C[CH]CC + O=[C]NCF	77.6
C-N	C#CC([C]=O)CC + [NH]CF	98.6
C-N	C#CC(CC)C([NH])=O + [CH2]F	103.5
C-F	C#CC(CC)C(=O)N[CH2] + [F] (fluorine atom)	108.8
C-H	[C]#CC(CC)C(=O)NCF + [H] (hydrogen atom)	133.4
C-H	C#C[C](CC)C(=O)NCF + [H] (hydrogen atom)	83.3
C-H	C#CC([CH]C)C(=O)NCF + [H] (hydrogen atom)	100.7
C-H	C#CC(C[CH2])C(=O)NCF + [H] (hydrogen atom)	102.1
N-H	C#CC(CC)C(=O)[N]CF + [H] (hydrogen atom)	111.5
C-H	C#CC(CC)C(=O)N[CH]F + [H] (hydrogen atom)	99.1